Computed conformers (gas phase, atoms numbered as in the SMILES, hydrogens last, from a machine-learned potential, ±0.004 eV)

CP(C)c1cc(N)ccc1S(=O)(=O)c1ccon1:

conformer: shape, energy above the lowest (eV)
1: C1-P2-C4-C5 -90°; C5-C6-N7-H26 -24°; C9-C10-S11-O12 3°; C10-S11-C14-C15 -147°, 0.000
2: C1-P2-C4-C5 -89°; C5-C6-N7-H26 160°; C9-C10-S11-O12 136°; C10-S11-C14-C15 -146°, 0.003
3: C1-P2-C4-C5 -92°; C5-C6-N7-H26 24°; C9-C10-S11-O12 10°; C10-S11-C14-C15 -119°, 0.017

CP(C)c1cc(/N=N/c2ccn[nH]2)ccc1CS[C@H]1OCCS1:

1: C1-P2-C4-C5 45°; C5-C6-N7-N8 177°; N7-N8-C9-C10 179°; C15-C16-C17-S18 -71°; C16-C17-S18-C19 -76°, 0.000
2: C1-P2-C4-C5 -33°; C5-C6-N7-N8 5°; N7-N8-C9-C10 -178°; C15-C16-C17-S18 -100°; C16-C17-S18-C19 -169°, 0.012
3: C1-P2-C4-C5 1°; C5-C6-N7-N8 -179°; N7-N8-C9-C10 -180°; C15-C16-C17-S18 -65°; C16-C17-S18-C19 -68°, 0.029
4: C1-P2-C4-C5 -57°; C5-C6-N7-N8 177°; N7-N8-C9-C10 -2°; C15-C16-C17-S18 62°; C16-C17-S18-C19 55°, 0.047
5: C1-P2-C4-C5 -57°; C5-C6-N7-N8 3°; N7-N8-C9-C10 1°; C15-C16-C17-S18 -70°; C16-C17-S18-C19 -76°, 0.053

CP(C)c1cc(NN)cc(C#N)n1:

1: C1-P2-C4-C5 127°; C5-C6-N7-N8 164°; C6-N7-N8-H22 -41°, 0.000
2: C1-P2-C4-C5 132°; C5-C6-N7-N8 -17°; C6-N7-N8-H22 -40°, 0.005
3: C1-P2-C4-C5 -134°; C5-C6-N7-N8 165°; C6-N7-N8-H22 -99°, 0.011
4: C1-P2-C4-C5 -127°; C5-C6-N7-N8 -17°; C6-N7-N8-H22 -99°, 0.031
5: C1-P2-C4-C5 -53°; C5-C6-N7-N8 -18°; C6-N7-N8-H22 -40°, 0.161

CP(C)c1cc(NO)c2nnccc2n1:

1: C1-P2-C4-C5 -161°; C5-C6-N7-O8 -26°; C6-N7-O8-H24 122°, 0.000
2: C1-P2-C4-C5 132°; C5-C6-N7-O8 27°; C6-N7-O8-H24 -121°, 0.033
3: C1-P2-C4-C5 -60°; C5-C6-N7-O8 -20°; C6-N7-O8-H24 -63°, 0.087
4: C1-P2-C4-C5 -130°; C5-C6-N7-O8 19°; C6-N7-O8-H24 65°, 0.127

CP(C)c1cc(O)c(C(C)(C)C)c(OB(O)O)c1Cl:

1: C1-P2-C4-C5 5°; C5-C6-O7-H27 1°; C6-C8-C9-C10 -2°; C8-C13-O14-B15 114°; C13-O14-B15-O16 169°, 0.000
2: C1-P2-C4-C5 -7°; C5-C6-O7-H27 -1°; C6-C8-C9-C10 -61°; C8-C13-O14-B15 -102°; C13-O14-B15-O16 -176°, 0.010
3: C1-P2-C4-C5 -127°; C5-C6-O7-H27 0°; C6-C8-C9-C10 -179°; C8-C13-O14-B15 -105°; C13-O14-B15-O16 -171°, 0.028
4: C1-P2-C4-C5 -106°; C5-C6-O7-H27 -1°; C6-C8-C9-C10 -1°; C8-C13-O14-B15 -116°; C13-O14-B15-O16 16°, 0.163

CP(C)c1cc(O)ncc1CN:

1: C1-P2-C4-C5 66°; C5-C6-O7-H20 -180°; C9-C10-C11-N12 106°; C10-C11-N12-H24 67°, 0.000
2: C1-P2-C4-C5 -53°; C5-C6-O7-H20 -180°; C9-C10-C11-N12 -102°; C10-C11-N12-H24 174°, 0.038
3: C1-P2-C4-C5 -53°; C5-C6-O7-H20 180°; C9-C10-C11-N12 -35°; C10-C11-N12-H24 175°, 0.082
4: C1-P2-C4-C5 161°; C5-C6-O7-H20 -179°; C9-C10-C11-N12 110°; C10-C11-N12-H24 -58°, 0.108